Dissociation curves, calculated (gas phase, molecules kept rigid in the shapes that they have in contact, zero with the same shapes far apart, ±0.4 kJ/mol)

NCCC(N)=O and acetone (CC(C)=O), H···O:

distance (Å): energy (kJ/mol)
1.61: -16
1.81: -34
2.01: -38
2.21: -36
2.41: -31
2.71: -24
3.01: -19
3.51: -12
4.01: -8
5.01: -4
6.01: -2
8.01: -1

acetate (CC(=O)[O-]) and carbon dioxide (O=C=O), O···C:

2.24: -37
2.44: -50
2.64: -53
2.84: -51
3.04: -47
3.34: -39
3.64: -32
4.14: -22
4.64: -16
5.64: -8
6.64: -5
8.64: -2